**Computed enthalpies of isomers (isolated molecules, 298.15 K, ±0.01 eV)**

C12H18

| isomer | enthalpy above the lowest of these (eV) |
| --- | --- |
| C=CC/C=C(\C1CCC1)C1CC1 | 0.044 |
| C=CC/C=C(/C1CCC1)C1CC1 | 0.000 |

C14H14OS

| isomer | enthalpy above the lowest of these (eV) |
| --- | --- |
| OCCc1cccc(/C=C/c2cccs2)c1 | 0.000 |
| OCCc1cccc(/C=C\c2cccs2)c1 | 0.091 |

C8H8ClNO2

| isomer | enthalpy above the lowest of these (eV) |
| --- | --- |
| O/N=C(/Cl)COc1ccccc1 | 0.109 |
| O/N=C(\Cl)COc1ccccc1 | 0.000 |

C7H6F3NO2

| isomer | enthalpy above the lowest of these (eV) |
| --- | --- |
| C=C[C@H]1C(=O)NC(=O)[C@H]1C(F)(F)F | 0.118 |
| C=C[C@H]1C(=O)NC(=O)[C@@H]1C(F)(F)F | 0.000 |